Enthalpies of isomers, computed (gas phase, 298.15 K, machine-learned potential, ±0.3 kcal/mol)

C10H17NO2

isomer,relative enthalpy (kcal/mol)
CC(=O)C[C@@H]1CC[C@H](NC(C)=O)C1,0.0
CC(=O)C[C@@H]1CC[C@@H](NC(C)=O)C1,2.2

C6H13O2P

isomer,relative enthalpy (kcal/mol)
CP(C)(=O)/C=C\CCO,0.0
CC[C@@H](C(=O)O)P(C)C,2.2
C[C@@H](CP(C)C)C(=O)O,3.7
CP(C)CCCC(=O)O,3.7
CCOC(=O)CP(C)C,9.9
CP(C)CC(=O)CCO,20.9
CP(C)C[C@@H](C=O)CO,29.1
CC(=O)COCP(C)C,34.8
COC[C@@H](C=O)P(C)C,39.4
CP(C)[C@@H](O)/C=C\CO,41.0
COC/C(O)=C/P(C)C,41.8
COCO/C=C/P(C)C,50.0